**Electron affinities of radicals, calculated (gas phase, 298.15 K, from a machine-learned potential, ±1.9 kJ/mol)**

| radical | anion | electron affinity (kJ/mol) |
| --- | --- | --- |
| CCc1cc([NH])n[nH]1 | CCc1cc([NH-])n[nH]1 | 117 |
| CCC1=CC(N)=N[N]1 | CCc1cc(N)n[n-]1 | 207 |